Calculated bond lengths and angles (gas phase, atoms numbered as in the SMILES, hydrogens last)

C=C[C@H](NC(C)=O)O/C=C/NC(C)=O

| bond | length (Å) |
| --- | --- |
| C1=C2 | 1.330 |
| C2-C3 | 1.497 |
| C3-N4 | 1.440 |
| N4-C5 | 1.369 |
| C5-C6 | 1.507 |
| C5=O7 | 1.217 |
| C3-O8 | 1.416 |
| O8-C9 | 1.372 |
| C9=C10 | 1.331 |
| C10-N11 | 1.398 |
| N11-C12 | 1.368 |
| C12-C13 | 1.508 |
| C12=O14 | 1.216 |

| angle | value (degrees) |
| --- | --- |
| C1-C2-C3 | 124.5 |
| C2-C3-N4 | 110.0 |
| C2-C3-O8 | 108.7 |
| N4-C3-O8 | 111.8 |
| C3-N4-C5 | 122.2 |
| N4-C5-C6 | 115.2 |
| N4-C5-O7 | 122.5 |
| C6-C5-O7 | 122.3 |
| C3-O8-C9 | 113.3 |
| O8-C9-C10 | 120.2 |
| C9-C10-N11 | 122.6 |
| C10-N11-C12 | 122.1 |
| N11-C12-C13 | 115.1 |
| N11-C12-O14 | 122.3 |

C=C[C@H](NC(C)=O)O/C=C\NC(C)=O

| bond | length (Å) |
| --- | --- |
| C1=C2 | 1.329 |
| C2-C3 | 1.493 |
| C3-N4 | 1.438 |
| N4-C5 | 1.369 |
| C5-C6 | 1.507 |
| C5=O7 | 1.216 |
| C3-O8 | 1.422 |
| O8-C9 | 1.377 |
| C9=C10 | 1.332 |
| C10-N11 | 1.394 |
| N11-C12 | 1.367 |
| C12-C13 | 1.508 |
| C12=O14 | 1.216 |

| angle | value (degrees) |
| --- | --- |
| C1-C2-C3 | 122.8 |
| C2-C3-N4 | 111.2 |
| C2-C3-O8 | 106.6 |
| N4-C3-O8 | 111.5 |
| C3-N4-C5 | 122.7 |
| N4-C5-C6 | 114.8 |
| N4-C5-O7 | 122.4 |
| C6-C5-O7 | 122.9 |
| C3-O8-C9 | 114.2 |
| O8-C9-C10 | 119.2 |
| C9-C10-N11 | 121.8 |
| C10-N11-C12 | 122.5 |
| N11-C12-C13 | 115.3 |
| N11-C12-O14 | 122.4 |

Cc1cccc(N(C)C)c1

| bond | length (Å) |
| --- | --- |
| C1-C2 | 1.503 |
| C2:C3 | 1.393 |
| C3:C4 | 1.389 |
| C4:C5 | 1.387 |
| C5:C6 | 1.404 |
| C6-N7 | 1.392 |
| N7-C8 | 1.448 |
| N7-C9 | 1.448 |
| C6:C10 | 1.404 |
| C10:C2 | 1.392 |

| angle | value (degrees) |
| --- | --- |
| C1-C2-C3 | 120.6 |
| C1-C2-C10 | 119.9 |
| C3-C2-C10 | 119.5 |
| C2-C3-C4 | 119.4 |
| C3-C4-C5 | 121.2 |
| C4-C5-C6 | 120.3 |
| C5-C6-N7 | 121.2 |
| C5-C6-C10 | 117.7 |
| N7-C6-C10 | 121.1 |
| C6-N7-C8 | 117.4 |
| C6-N7-C9 | 117.3 |
| C8-N7-C9 | 115.2 |
| C6-C10-C2 | 121.8 |

C=CCO[C@H](C=C)C(C)=O

| bond | length (Å) |
| --- | --- |
| C1=C2 | 1.332 |
| C2-C3 | 1.496 |
| C3-O4 | 1.426 |
| O4-C5 | 1.411 |
| C5-C6 | 1.507 |
| C6=C7 | 1.331 |
| C5-C8 | 1.528 |
| C8-C9 | 1.500 |
| C8=O10 | 1.210 |

| angle | value (degrees) |
| --- | --- |
| C1-C2-C3 | 123.4 |
| C2-C3-O4 | 112.0 |
| C3-O4-C5 | 113.0 |
| O4-C5-C6 | 113.1 |
| O4-C5-C8 | 109.1 |
| C6-C5-C8 | 107.1 |
| C5-C6-C7 | 123.9 |
| C5-C8-C9 | 117.3 |
| C5-C8-O10 | 119.2 |
| C9-C8-O10 | 123.4 |

CS(=O)(=O)[C@H]1CCCC[C@H]1NC(=O)[C@H]1CCCS1

| bond | length (Å) |
| --- | --- |
| C1-S2 | 1.764 |
| S2=O3 | 1.436 |
| S2=O4 | 1.437 |
| S2-C5 | 1.795 |
| C5-C6 | 1.530 |
| C6-C7 | 1.527 |
| C7-C8 | 1.525 |
| C8-C9 | 1.525 |
| C9-C10 | 1.530 |
| C10-N11 | 1.448 |
| N11-C12 | 1.352 |
| C12=O13 | 1.223 |
| C12-C14 | 1.519 |
| C14-C15 | 1.535 |
| C15-C16 | 1.521 |
| C16-C17 | 1.522 |
| C17-S18 | 1.823 |
| C10-C5 | 1.540 |
| S18-C14 | 1.830 |

| angle | value (degrees) |
| --- | --- |
| C1-S2-O3 | 108.1 |
| C1-S2-O4 | 108.4 |
| C1-S2-C5 | 104.9 |
| O3-S2-O4 | 119.2 |
| O3-S2-C5 | 106.3 |
| O4-S2-C5 | 109.1 |
| S2-C5-C6 | 108.0 |
| S2-C5-C10 | 115.3 |
| C6-C5-C10 | 112.0 |
| C5-C6-C7 | 110.1 |
| C6-C7-C8 | 111.6 |
| C7-C8-C9 | 111.0 |
| C8-C9-C10 | 111.9 |
| C9-C10-N11 | 110.7 |

CS(=O)(=O)[C@H]1CCCC[C@H]1NC(=O)[C@@H]1CCCS1

| bond | length (Å) |
| --- | --- |
| C1-S2 | 1.770 |
| S2=O3 | 1.438 |
| S2=O4 | 1.438 |
| S2-C5 | 1.799 |
| C5-C6 | 1.531 |
| C6-C7 | 1.526 |
| C7-C8 | 1.525 |
| C8-C9 | 1.526 |
| C9-C10 | 1.525 |
| C10-N11 | 1.443 |
| N11-C12 | 1.350 |
| C12=O13 | 1.224 |
| C12-C14 | 1.530 |
| C14-C15 | 1.526 |
| C15-C16 | 1.523 |
| C16-C17 | 1.529 |
| C17-S18 | 1.831 |
| C10-C5 | 1.546 |
| S18-C14 | 1.819 |

| angle | value (degrees) |
| --- | --- |
| C1-S2-O3 | 106.7 |
| C1-S2-O4 | 107.5 |
| C1-S2-C5 | 104.8 |
| O3-S2-O4 | 118.8 |
| O3-S2-C5 | 108.0 |
| O4-S2-C5 | 110.1 |
| S2-C5-C6 | 113.8 |
| S2-C5-C10 | 112.0 |
| C6-C5-C10 | 109.5 |
| C5-C6-C7 | 113.2 |
| C6-C7-C8 | 110.5 |
| C7-C8-C9 | 111.6 |
| C8-C9-C10 | 111.1 |
| C9-C10-N11 | 110.8 |